A distorted molecule, computed positions (bohr) and forces (hartree/bohr, ±0.00018). Atoms in the order of the SMILES, hydrogens last

O=[N+]([O-])[C@@H](F)Cl

Energy above the relaxed shape: 0.0057 hartree

7
positions, forces
O -0.896 1.582 -2.880 0.0072 -0.0161 0.0176
N -0.085 1.469 -0.695 -0.0055 0.0604 -0.0096
O 0.347 3.404 0.606 -0.0031 -0.0486 -0.0118
C 0.331 -1.147 0.375 -0.0248 0.0188 0.0141
F 2.083 -0.970 2.112 0.0097 -0.0039 0.0078
Cl -2.601 -2.113 1.711 0.0116 0.0016 -0.0057
H 0.829 -2.317 -1.170 0.0049 -0.0124 -0.0125